Heats of reaction (computed, gas phase, 298.15 K, from a machine-learned potential, ±0.7 kcal/mol)

reaction: type; reaction enthalpy (kcal/mol)
CON1CCC(C2CC2)CC1=O + [H][H] (hydrogen) -> CON1CCC(C(C)C)CC1=O: opening of the three-membered ring with hydrogen; -36.0
CON1CCC(C2CC2)CC1=O + ClCl (chlorine) -> CON1CCC(Cl)(C2CC2)CC1=O + Cl (hydrogen chloride): chlorination of a saturated carbon; -31.8
CON1CCC(C=O)CC1=O + C#N (hydrogen cyanide) -> CON1CCC(C(O)C#N)CC1=O: addition of hydrogen cyanide to the carbonyl group; -14.1
CON1CCC(C=O)CC1=O + ClCl (chlorine) -> O=CC1CCN(OCCl)C(=O)C1 + Cl (hydrogen chloride): chlorination of a saturated carbon; -31.9
CON1CCC(CN)CC1=O + C (methane) -> CN (methylamine) + CON1CCC(C)CC1=O: exchange of groups with methane; 4.1
CON1CCC(CN)CC1=O + ClCl (chlorine) -> CON1CC(Cl)C(CN)CC1=O + Cl (hydrogen chloride): chlorination of a saturated carbon; -30.9
CON1CCC(CO)CC1=O + ClCl (chlorine) -> CON1CCC(CO)C(Cl)C1=O + Cl (hydrogen chloride): chlorination of a saturated carbon; -27.1
CON1CCC(CO)CC1=O + ClCl (chlorine) -> CON1C(=O)CC(CO)CC1Cl + Cl (hydrogen chloride): chlorination of a saturated carbon; -31.9